Computed effects of one substituent (gas phase, 298.15 K, ±0.02 eV):

**Bond dissociation enthalpy**

substituent,molecule,product,bond dissociation enthalpy (eV)
carbamoyl,COc1ccc(C(N)=O)cc1,COc1c[c]c(C(N)=O)cc1 + [H],4.799
hydroxy,COc1ccc(O)cc1,COc1c[c]c(O)cc1 + [H],4.903
2-hydroxyethyl,COc1ccc(CCO)cc1,COc1c[c]c(CCO)cc1 + [H],4.877
methylthio,COc1ccc(SC)cc1,COc1c[c]c(SC)cc1 + [H],4.856
trimethylsilyl,COc1ccc([Si](C)(C)C)cc1,COc1c[c]c([Si](C)(C)C)cc1 + [H],4.788

substituent,molecule,product,bond dissociation enthalpy (eV)
acetamido,CC(=O)Nc1ncccc1S(C)(=O)=O,CC(=O)Nc1n[c]ccc1S(C)(=O)=O + [H],4.670
methylthio,CSc1ncccc1S(C)(=O)=O,CSc1n[c]ccc1S(C)(=O)=O + [H],4.668
dimethylamino,CN(C)c1ncccc1S(C)(=O)=O,CN(C)c1n[c]ccc1S(C)(=O)=O + [H],4.652
vinyl,C=Cc1ncccc1S(C)(=O)=O,C=Cc1n[c]ccc1S(C)(=O)=O + [H],4.645
ethyl,CCc1ncccc1S(C)(=O)=O,CCc1n[c]ccc1S(C)(=O)=O + [H],4.652

**Loss of hydrogen from the alcohol**

substituent,molecule,product,reaction enthalpy (eV)
tert-butyl,CC(C)(C)C(O)CCF,CC(C)(C)C(=O)CCF + [H][H],0.643
phenoxy,OC(CCF)Oc1ccccc1,O=C(CCF)Oc1ccccc1 + [H][H],0.317
methoxy,COC(O)CCF,COC(=O)CCF + [H][H],0.133
vinyl,C=CC(O)CCF,C=CC(=O)CCF + [H][H],0.603
fluoro,OC(F)CCF,O=C(F)CCF + [H][H],0.428